Computed bond dissociation enthalpies of OC1CCCC(Cl)N1 (isolated molecules, 298.15 K, some bonds left out, machine-learned potential, ±0.5 kcal/mol)

{"bond": "O-H", "radicals_formed": "[O]C1CCCC(Cl)N1 + hydrogen atom ([H])", "bond_dissociation_enthalpy_kcal_per_mol": 106.3}
{"bond": "N-H", "radicals_formed": "OC1CCCC(Cl)[N]1 + hydrogen atom ([H])", "bond_dissociation_enthalpy_kcal_per_mol": 100.9}
{"bond": "C-H", "radicals_formed": "OC1[CH]CCC(Cl)N1 + hydrogen atom ([H])", "bond_dissociation_enthalpy_kcal_per_mol": 100.2}
{"bond": "C-H", "radicals_formed": "OC1C[CH]CC(Cl)N1 + hydrogen atom ([H])", "bond_dissociation_enthalpy_kcal_per_mol": 99.7}
{"bond": "C-H", "radicals_formed": "OC1CCC[C](Cl)N1 + hydrogen atom ([H])", "bond_dissociation_enthalpy_kcal_per_mol": 95.4}
{"bond": "C-O", "radicals_formed": "hydroxyl radical ([OH]) + ClC1CCC[CH]N1", "bond_dissociation_enthalpy_kcal_per_mol": 94.8}
{"bond": "C-H", "radicals_formed": "O[C]1CCCC(Cl)N1 + hydrogen atom ([H])", "bond_dissociation_enthalpy_kcal_per_mol": 94.4}
{"bond": "C-Cl", "radicals_formed": "OC1CCC[CH]N1 + chlorine atom ([Cl])", "bond_dissociation_enthalpy_kcal_per_mol": 83.3}